**Bond dissociation enthalpies (computed, isolated molecules, 298.15 K, from a machine-learned potential, ±0.5 kcal/mol)**

**N#CC1=NOCC1**

bond: radicals formed | bond dissociation enthalpy (kcal/mol)
- C-H: N#CC1=NOC[CH]1 + hydrogen atom ([H]) | 83.7
- C-H: N#CC1=NO[CH]C1 + hydrogen atom ([H]) | 94.2
- C-C: [C]#N + [C]1=NOCC1 | 130.4

**N#Cc1ccc(C2=NOCC2)cc1**

- C-H: N#Cc1ccc(C2=NOC[CH]2)cc1 + hydrogen atom ([H]) | 84.2
- C-H: N#Cc1ccc(C2=NO[CH]C2)cc1 + hydrogen atom ([H]) | 93.3
- C-H: N#Cc1c[c]c(C2=NOCC2)cc1 + hydrogen atom ([H]) | 113.2
- C-H: N#Cc1[c]cc(C2=NOCC2)cc1 + hydrogen atom ([H]) | 114.7
- C-C: N#Cc1cc[c]cc1 + [C]1=NOCC1 | 121.0
- C-C: [C]#N + [c]1ccc(C2=NOCC2)cc1 | 133.7